Reaction thermochemistry (calculated, gas phase, 298.15 K, ±0.03 eV)

{"reaction": "CCOCOC1CC1C + hydrogen, [H][H] = CCCCOCOCC", "type": "opening of the three-membered ring with hydrogen", "heat_of_reaction_ev": -1.477, "delta_g_ev": -1.121}
{"reaction": "CCOCOC1CC1C + chlorine, ClCl = CCOCOC1C(C)C1Cl + hydrogen chloride, Cl", "type": "chlorination of a saturated carbon", "heat_of_reaction_ev": -1.143, "delta_g_ev": -1.111}
{"reaction": "CCOCOC1CC1C + hydrogen, [H][H] = CCOCOC(C)CC", "type": "opening of the three-membered ring with hydrogen", "heat_of_reaction_ev": -1.647, "delta_g_ev": -1.302}
{"reaction": "CCOCOC1CC1C + chlorine, ClCl = CC1CC1OCOCCCl + hydrogen chloride, Cl", "type": "chlorination of a saturated carbon", "heat_of_reaction_ev": -1.186, "delta_g_ev": -1.156}
{"reaction": "CCOCOC1CC1C + methane, C = ethane, CC + COCOC1CC1C", "type": "exchange of groups with methane", "heat_of_reaction_ev": 0.250, "delta_g_ev": 0.215}